## Geometry, computed (gas phase, Å, at the energy minimum)

21
C9H7BrN2O2
H 3.2520 -0.8790 -3.1304
H -3.7168 1.7535 0.4154
C -3.0754 1.5366 1.2625
C 1.6214 -0.9623 -0.4127
N 2.8254 -1.0725 -2.2424
C 1.0238 1.9896 -2.5342
Br 4.2282 -3.4870 -1.9740
C 0.7306 -0.5564 0.6104
H -2.1451 2.0954 1.1718
C 1.9040 -0.2843 -1.5822
C 1.4291 0.9403 -2.0957
H -2.6125 0.0267 3.2776
H -3.5814 1.8219 2.1878
O -2.8320 0.1368 1.2396
C -0.0261 -0.1911 1.4739
H -2.1067 -1.3945 2.2796
H 0.6635 2.9146 -2.9105
N 2.3498 -2.1384 -0.3546
C 3.0415 -2.1539 -1.4566
O -0.8142 0.2154 2.4293
C -2.1590 -0.3113 2.3452

Structure: C#Cc1[nH]c(Br)nc1C#COCOC